**Computed heats of reaction (isolated molecules, 298.15 K, from a machine-learned potential, ±0.02 eV)**

reaction: type, ΔH (eV), ΔG (eV), log10 K
CC(O)C(O)CC#N ⇌ C=CC(O)CC#N + O: reverse of the addition of water to the C=C bond, 0.650, 0.150, -2.5
C=CC(O)C(Cl)C#N + Cl ⇌ C=CC(O)CC#N + ClCl: reverse of the chlorination of a saturated carbon, 1.021, 1.002, -16.9
N#CCC(O)CCCl ⇌ C=CC(O)CC#N + Cl: reverse of the addition of hydrogen chloride to the C=C bond, 0.691, 0.219, -3.7
CC(Cl)C(O)CC#N ⇌ C=CC(O)CC#N + Cl: reverse of the addition of hydrogen chloride to the C=C bond, 0.824, 0.346, -5.8
C#N + C=CC(O)CC ⇌ C=CC(O)CC#N + C: reverse of the exchange of groups with methane, -0.400, -0.376, 6.4
CCC(O)CC#N ⇌ C=CC(O)CC#N + [H][H]: reverse of the hydrogenation of the C=C bond, 1.387, 1.016, -17.2
N#CCC(O)CCO ⇌ C=CC(O)CC#N + O: reverse of the addition of water to the C=C bond, 0.528, 0.032, -0.5
N#CCC(O)CCBr ⇌ C=CC(O)CC#N + Br: reverse of the addition of hydrogen bromide to the C=C bond, 0.774, 0.321, -5.4